**Computed geometry and vibrations (isolated molecules, Å, at the energy minimum)**

**N#Cc1cscc1/C=C/[C@H]1C[C@H]2CCC[C@H]2c2nnccc21, C18H17N3S**

Vibrational wavenumbers, cm⁻¹: 10, 24, 33, 54, 87, 89, 124, 155, 156, 171, 178, 222, 241, 266, 318, 327, 351, 385, 393, 430, 434, 475, 502, 510, 528, 546, 562, 587, 631, 650, 672, 683, 701, 747, 766, 791, 805, 819, 835, 845, 864, 871, 885, 892, 898, 914, 919, 960, 991, 996, 1006, 1024, 1036, 1054, 1073, 1084, 1109, 1134, 1139, 1149, 1164, 1176, 1196, 1205, 1213, 1216, 1234, 1239, 1261, 1275, 1295, 1308, 1312, 1320, 1340, 1343, 1348, 1350, 1363, 1368, 1391, 1412, 1418, 1470, 1479, 1490, 1496, 1502, 1518, 1553, 1592, 1620, 1705, 2278, 3007, 3021, 3032, 3038, 3047, 3047, 3050, 3079, 3097, 3110, 3125, 3141, 3174, 3184, 3200, 3245, 3257
Zero-point energy: 8.518 eV
Entropy at 298.15 K (vibrations below 60 cm^-1 counted as 60): 583.1 J/(mol K)
Rotational constants (GHz): 0.492, 0.126, 0.114

39
N#Cc1cscc1/C=C/[C@H]1C[C@H]2CCC[C@H]2c2nnccc21 C18H17N3S
H 1.2090 -1.1690 -0.7475
H -0.1852 -2.3724 3.9973
H 2.0068 4.6693 0.6072
C -1.1075 -2.0161 -1.5226
C 0.4602 -0.5261 -0.2705
C -3.6776 -1.8605 -1.9200
C -0.9001 -0.9847 -0.6954
H 3.4883 3.7780 0.9254
H -0.0715 1.5558 -0.2978
H 0.6637 2.8527 1.6028
H -1.7321 -0.4128 -0.3011
H 2.0197 2.9920 2.7204
H -1.7290 -4.4209 -2.8423
C 0.6435 -0.6360 1.2290
C -3.9225 -0.5719 -1.3590
H 0.6178 0.9778 -1.8052
N 1.0658 -0.7628 3.9695
C 2.2993 2.8972 -0.6641
H 1.4383 3.2577 -1.2293
H 3.2604 1.2820 1.5276
C 2.4352 3.6701 0.6604
C -2.3959 -2.5075 -2.0057
C 0.7090 0.9142 -0.7195
H 3.1731 3.0272 -1.3004
C 1.7507 2.7760 1.6892
N -4.1311 0.4739 -0.9055
C 2.0795 1.4129 -0.2791
C -2.5199 -3.7184 -2.6384
C 2.2064 1.3786 1.2545
H -0.6292 -2.3442 1.5309
S -4.1243 -4.0727 -3.1026
C -4.6919 -2.6001 -2.4728
H 2.8368 0.7721 -0.7365
C 0.2704 -1.6332 3.3533
H -0.2473 -2.5743 -1.8787
C 0.0271 -1.6141 1.9849
C 1.4698 0.2567 1.9291
N 1.6651 0.1795 3.2494
H -5.7309 -2.3258 -2.5370

**N#Cc1cscc1/C=C/[C@H]1C[C@H]2CCC[C@@H]2c2nnccc21, C18H17N3S**

Vibrational wavenumbers, cm⁻¹: 9, 27, 31, 72, 72, 91, 105, 133, 155, 167, 175, 209, 238, 267, 303, 327, 345, 388, 409, 427, 434, 451, 503, 507, 528, 543, 562, 582, 626, 635, 674, 682, 697, 747, 752, 772, 784, 818, 822, 844, 865, 874, 890, 898, 911, 923, 930, 968, 992, 995, 999, 1019, 1043, 1073, 1085, 1101, 1122, 1135, 1143, 1153, 1161, 1187, 1191, 1199, 1216, 1221, 1240, 1247, 1268, 1271, 1278, 1306, 1314, 1326, 1330, 1342, 1350, 1352, 1365, 1380, 1406, 1416, 1418, 1469, 1479, 1493, 1497, 1502, 1521, 1552, 1586, 1620, 1704, 2279, 2975, 2990, 3011, 3023, 3038, 3059, 3069, 3080, 3094, 3111, 3132, 3139, 3178, 3180, 3197, 3245, 3256
Zero-point energy: 8.511 eV
Entropy at 298.15 K (vibrations below 60 cm^-1 counted as 60): 587.3 J/(mol K)
Rotational constants (GHz): 0.512, 0.123, 0.111

39
N#Cc1cscc1/C=C/[C@H]1C[C@H]2CCC[C@@H]2c2nnccc21 C18H17N3S
C 1.7187 0.5470 -3.2330
C 0.5995 0.3109 -2.4407
H 1.5092 1.0265 3.4705
C 0.6964 0.5608 -1.0869
N 2.9829 1.2385 -1.4527
C -0.5050 0.3825 -0.1675
H -3.7526 -5.5756 -1.0130
H -0.3181 -0.0582 -2.8796
H 4.1389 2.1651 1.1405
H 0.2916 -0.4308 1.6769
C -2.8512 -3.5894 -0.7789
H -1.0655 0.6659 1.8903
C -2.4598 -1.0141 -0.8585
H 2.5332 3.7842 2.8557
C -1.1941 -0.9213 -0.4333
C 3.0879 2.4224 1.2379
N -0.7027 -4.3252 0.4560
C -4.4401 -2.2183 -1.7296
H 2.9084 3.2878 0.5989
H 2.5293 0.3552 1.2670
C -0.1466 0.5081 1.3237
C 0.8529 1.6270 1.5192
S -5.1251 -3.7713 -1.9142
H 0.4568 2.5426 1.0592
H 1.7001 0.3702 -4.2995
H -0.6045 -1.8097 -0.2409
H -4.9634 -1.3482 -2.0900
C 2.1608 1.2873 0.8180
H -3.0081 -0.0970 -1.0503
C -3.2153 -2.2384 -1.1114
H 3.4221 2.3826 3.4070
C 2.6632 2.7145 2.7007
H 0.6070 2.5366 3.4994
C -3.7941 -4.5098 -1.1595
H -1.2010 1.1924 -0.4115
N 2.8739 1.0019 -2.7587
C -1.6629 -3.9894 -0.0987
C 1.3302 1.9573 2.9272
C 1.9470 1.0292 -0.6396

**N#Cc1n[nH]c(C[C@]23CNCN[C@H]2NC[C@H]3C(F)(F)F)n1, C11H14F3N7**

Vibrational wavenumbers, cm⁻¹: 23, 40, 53, 81, 108, 126, 136, 145, 160, 188, 232, 243, 269, 289, 296, 319, 333, 390, 422, 450, 483, 492, 514, 549, 559, 575, 579, 595, 636, 686, 698, 714, 738, 749, 762, 777, 817, 849, 877, 902, 928, 941, 965, 991, 1003, 1027, 1065, 1068, 1092, 1095, 1117, 1133, 1144, 1150, 1174, 1182, 1188, 1200, 1205, 1245, 1263, 1298, 1306, 1307, 1330, 1339, 1353, 1355, 1370, 1385, 1393, 1408, 1430, 1439, 1448, 1463, 1474, 1481, 1490, 1500, 1507, 1514, 1544, 1587, 2304, 2974, 3017, 3030, 3043, 3057, 3063, 3085, 3090, 3111, 3117, 3361, 3506, 3562, 3588
Zero-point energy: 7.480 eV
Entropy at 298.15 K (vibrations below 60 cm^-1 counted as 60): 559.4 J/(mol K)
Rotational constants (GHz): 0.608, 0.189, 0.171

35
N#Cc1n[nH]c(C[C@]23CNCN[C@H]2NC[C@H]3C(F)(F)F)n1 C11H14F3N7
C 0.2264 -1.4757 -0.0239
C -0.0859 0.9171 -0.9458
N 0.8259 2.0365 -1.1162
H -0.7220 2.8014 0.9067
C -1.3288 1.8923 0.8838
C -3.1543 -2.4025 -0.5968
N -0.7759 0.8790 1.8038
N -3.3699 -1.7641 0.5447
C 0.6191 0.6016 1.4372
C 0.6931 -0.0066 0.0267
C 2.2114 1.5747 -1.0686
C -1.2418 -1.7402 -0.0713
H 2.7095 1.6122 -2.0376
C -4.2225 -3.0197 -1.3205
H 1.0453 -0.0910 2.1628
H -2.0881 0.7304 -0.6135
H 0.6547 -2.0129 0.8237
H -0.2848 0.3594 -1.8710
H 1.2127 1.5207 1.4605
H -0.7879 1.2556 2.7448
H 0.6039 2.5845 -1.9322
F 3.1399 -1.5554 0.7180
F 4.4101 -0.2561 -0.4444
N -1.3605 1.4172 -0.4771
H 2.7919 2.1826 -0.3733
H 2.1441 -0.5445 -1.4469
H 0.6229 -1.9451 -0.9232
N -5.0826 -3.5155 -1.9135
H -2.3429 2.1319 1.1951
F 3.4661 0.4777 1.3422
H -1.9228 -0.6787 1.5943
C 3.2776 -0.2998 0.2689
N -2.1265 -1.3704 0.8698
C 2.1056 0.1203 -0.5821
N -1.8629 -2.4170 -1.0251

**N#Cc1n[nH]c(C[C@]23CNCN[C@@H]2NC[C@H]3C(F)(F)F)n1, C11H14F3N7**

Vibrational wavenumbers, cm⁻¹: 24, 46, 78, 86, 107, 126, 135, 157, 170, 226, 246, 252, 284, 291, 310, 332, 350, 397, 436, 443, 466, 492, 526, 547, 559, 568, 601, 609, 647, 667, 688, 712, 739, 754, 766, 794, 820, 840, 869, 911, 934, 938, 966, 977, 1006, 1018, 1024, 1055, 1077, 1092, 1111, 1136, 1152, 1167, 1174, 1175, 1177, 1212, 1220, 1235, 1267, 1284, 1297, 1314, 1326, 1336, 1346, 1362, 1374, 1385, 1390, 1408, 1420, 1426, 1430, 1462, 1478, 1482, 1487, 1496, 1501, 1508, 1530, 1581, 2306, 2964, 3053, 3054, 3054, 3066, 3085, 3100, 3114, 3120, 3134, 3462, 3505, 3527, 3548
Zero-point energy: 7.495 eV
Entropy at 298.15 K (vibrations below 60 cm^-1 counted as 60): 552.2 J/(mol K)
Rotational constants (GHz): 0.464, 0.224, 0.185

35
N#Cc1n[nH]c(C[C@]23CNCN[C@@H]2NC[C@H]3C(F)(F)F)n1 C11H14F3N7
H 0.6091 -1.7078 2.1926
N -0.7537 -2.1393 -2.2426
C 1.4524 0.0321 -0.1970
H 0.5011 1.7968 1.5150
C -1.4151 0.9071 2.8321
C -0.8208 -1.0579 0.0045
H 1.1274 -0.0994 2.6774
C 1.2024 1.3745 -0.9479
N -1.5062 1.5234 1.4989
H 1.5383 -0.7964 -0.9000
H -0.5846 -2.0887 0.2716
H -0.1617 2.8597 -0.4847
H 1.2090 1.2309 -2.0260
C -0.2389 1.3223 0.8539
H -2.3969 0.9317 3.2969
C -0.9146 -2.4633 -4.6671
H -1.6054 -1.1169 2.6010
F 3.0311 -1.0937 1.1404
F 2.8698 1.0373 1.4305
C 0.3448 -0.6523 2.1580
N -0.9029 -0.4528 2.8942
C 2.7831 0.0600 0.5132
H -0.7436 1.5376 3.4173
C 0.2104 -0.1417 0.7073
H -1.2231 0.9563 -1.9369
C -0.9703 -1.6492 -3.4925
H 1.9863 2.0908 -0.6969
H -2.2538 1.1031 0.9584
N -0.1265 1.8479 -0.4957
F 3.7785 0.2611 -0.3586
H -1.8185 -0.8593 0.3979
N -1.2363 -0.3525 -3.5588
N -0.8667 -3.1311 -5.6098
C -0.9020 -1.0632 -1.4855
N -1.2021 -0.0070 -2.2611